## Deprotonation enthalpy by substituent (computed, isolated molecules, 298.15 K, machine-learned potential, ±1.9 kJ/mol)

substituent: molecule, product, deprotonation enthalpy (kJ/mol)
nitro: NC(CCl)C[N+](=O)[O-], NC([CH-][N+](=O)[O-])CCl, 1448.7
acetyl: CC(=O)CC(N)CCl, CC(=O)[CH-]C(N)CCl, 1491.3
carboxy: NC(CCl)CC(=O)O, NC([CH-]C(=O)O)CCl, 1498.8
cyano: N#CCC(N)CCl, N#C[CH-]C(N)CCl, 1513.7
carbamoyl: NC(=O)CC(N)CCl, NC(=O)[CH-]C(N)CCl, 1521.2